Computed interaction energies (isolated molecules, molecules kept rigid in the shapes that they have in contact, zero with the same shapes far apart, from a machine-learned potential, ±0.1 kcal/mol):

**CSC and NO, S···H**

distance (Å): energy (kcal/mol)
1.94: -2.4
2.14: -5.8
2.34: -6.5
2.54: -6.1
2.74: -5.3
3.04: -3.9
3.34: -2.8
3.84: -1.6
4.34: -0.9
5.34: -0.4
6.34: -0.1
8.34: 0.0

**N#CCCCF and O=c1cccc[nH]1, N···H**

1.61: -6.1
1.81: -10.7
2.01: -11.8
2.21: -11.2
2.41: -10.0
2.71: -8.0
3.01: -6.3
3.51: -4.2
4.01: -2.9
5.01: -1.5
6.01: -0.9
8.01: -0.4

**Fc1cccs1 and CC(N)=O, C···O**

2.85: -3.0
3.05: -4.3
3.25: -4.6
3.45: -4.4
3.65: -4.0
3.95: -3.2
4.25: -2.5
4.75: -1.6
5.25: -1.0
6.25: -0.5
7.25: -0.2
9.25: -0.1

**F[C@@H](S)Cl and Br, S···Br**

3.74: -1.7
3.94: -2.8
4.14: -3.0
4.34: -2.9
4.54: -2.5
4.84: -2.0
5.14: -1.5
5.64: -0.9
6.14: -0.6
7.14: -0.3
8.14: -0.1
10.14: 0.0